Computed positions (Å), a relaxed molecule. Atoms in the order of the SMILES, hydrogens last

CCOC(=O)/C=C/Br

atom x y z
C1 0.433 -2.557 0.905
C2 -0.094 -1.163 1.129
O3 0.153 -0.418 -0.078
C4 -0.249 0.860 -0.045
O5 -0.778 1.379 0.907
C6 0.050 1.530 -1.331
C7 -0.274 2.811 -1.476
Br8 0.049 3.765 -3.052
H9 -0.072 -3.030 0.065
H10 1.501 -2.535 0.700
H11 0.264 -3.160 1.795
H12 0.405 -0.662 1.956
H13 -1.164 -1.154 1.329
H14 0.523 0.955 -2.113
H15 -0.748 3.380 -0.690